Calculated conformers (gas phase, atoms numbered as in the SMILES, hydrogens last, ±0.004 eV):

N[C@@](O)(CCc1ccccc1)[C@H]1CO1:

conformer: shape, relative energy (eV)
1: H15-N1-C2-O3 -64°; N1-C2-O3-H17 179°; N1-C2-C4-C5 174°; C2-C4-C5-C6 68°; C4-C5-C6-C7 66°, 0.000
2: H15-N1-C2-O3 -68°; N1-C2-O3-H17 -159°; N1-C2-C4-C5 -77°; C2-C4-C5-C6 67°; C4-C5-C6-C7 -112°; hydrogen bond O3-H···O14 2.16 Å, 0.012
3: H15-N1-C2-O3 54°; N1-C2-O3-H17 -169°; N1-C2-C4-C5 58°; C2-C4-C5-C6 -178°; C4-C5-C6-C7 86°, 0.032
4: H15-N1-C2-O3 68°; N1-C2-O3-H17 -63°; N1-C2-C4-C5 -168°; C2-C4-C5-C6 -67°; C4-C5-C6-C7 118°, 0.039
5: H15-N1-C2-O3 51°; N1-C2-O3-H17 -148°; N1-C2-C4-C5 175°; C2-C4-C5-C6 -81°; C4-C5-C6-C7 -57°; hydrogen bond O3-H···O14 2.05 Å, 0.057

N[C@@](O)(CCl)CC(F)(F)F:

1: H11-N1-C2-O3 67°; N1-C2-O3-H13 172°; N1-C2-C4-Cl5 -173°; N1-C2-C6-C7 77°; C2-C6-C7-F8 -50°, 0.000
2: H11-N1-C2-O3 53°; N1-C2-O3-H13 65°; N1-C2-C4-Cl5 -64°; N1-C2-C6-C7 70°; C2-C6-C7-F8 -170°, 0.008
3: H11-N1-C2-O3 72°; N1-C2-O3-H13 163°; N1-C2-C4-Cl5 -175°; N1-C2-C6-C7 -48°; C2-C6-C7-F8 70°, 0.011
4: H11-N1-C2-O3 78°; N1-C2-O3-H13 32°; N1-C2-C4-Cl5 64°; N1-C2-C6-C7 63°; C2-C6-C7-F8 -171°, 0.034
5: H11-N1-C2-O3 53°; N1-C2-O3-H13 -177°; N1-C2-C4-Cl5 -58°; N1-C2-C6-C7 -173°; C2-C6-C7-F8 74°, 0.059

N[C@@](O)(CCl)CC1CCC1:

1: H11-N1-C2-O3 54°; N1-C2-O3-H13 66°; N1-C2-C4-Cl5 -64°; N1-C2-C6-C7 61°; C2-C6-C7-C8 -79°, 0.000
2: H11-N1-C2-O3 -49°; N1-C2-O3-H13 173°; N1-C2-C4-Cl5 -178°; N1-C2-C6-C7 -65°; C2-C6-C7-C8 72°, 0.041
3: H11-N1-C2-O3 78°; N1-C2-O3-H13 33°; N1-C2-C4-Cl5 64°; N1-C2-C6-C7 56°; C2-C6-C7-C8 177°, 0.053
4: H11-N1-C2-O3 79°; N1-C2-O3-H13 32°; N1-C2-C4-Cl5 63°; N1-C2-C6-C7 175°; C2-C6-C7-C8 89°, 0.092
5: H11-N1-C2-O3 69°; N1-C2-O3-H13 169°; N1-C2-C4-Cl5 -174°; N1-C2-C6-C7 57°; C2-C6-C7-C8 -90°, 0.093

N[C@@](O)(CCl)CCF:

1: H9-N1-C2-O3 -61°; N1-C2-O3-H11 66°; N1-C2-C4-Cl5 -63°; N1-C2-C6-C7 72°; C2-C6-C7-F8 -67°, 0.000
2: H9-N1-C2-O3 48°; N1-C2-O3-H11 67°; N1-C2-C4-Cl5 -64°; N1-C2-C6-C7 64°; C2-C6-C7-F8 180°, 0.053
3: H9-N1-C2-O3 53°; N1-C2-O3-H11 66°; N1-C2-C4-Cl5 -65°; N1-C2-C6-C7 172°; C2-C6-C7-F8 -179°, 0.059
4: H9-N1-C2-O3 66°; N1-C2-O3-H11 172°; N1-C2-C4-Cl5 -178°; N1-C2-C6-C7 -62°; C2-C6-C7-F8 175°, 0.081
5: H9-N1-C2-O3 53°; N1-C2-O3-H11 -72°; N1-C2-C4-Cl5 -60°; N1-C2-C6-C7 48°; C2-C6-C7-F8 54°, 0.090

N[C@@](O)(CCl)CCO:

1: H9-N1-C2-O3 -67°; N1-C2-O3-H11 65°; N1-C2-C4-Cl5 -64°; N1-C2-C6-C7 66°; C2-C6-C7-O8 73°; hydrogen bond O8-H···O3 1.99 Å, 0.000
2: H9-N1-C2-O3 -48°; N1-C2-O3-H11 164°; N1-C2-C4-Cl5 -173°; N1-C2-C6-C7 62°; C2-C6-C7-O8 66°; hydrogen bond O8-H···O3 2.00 Å, 0.045
3: H9-N1-C2-O3 -59°; N1-C2-O3-H11 66°; N1-C2-C4-Cl5 -63°; N1-C2-C6-C7 75°; C2-C6-C7-O8 -66°; hydrogen bond N1-H···O8 2.15 Å, 0.046
4: H9-N1-C2-O3 81°; N1-C2-O3-H11 32°; N1-C2-C4-Cl5 67°; N1-C2-C6-C7 175°; C2-C6-C7-O8 -70°; hydrogen bond O8-H···O3 1.98 Å, 0.050
5: H9-N1-C2-O3 87°; N1-C2-O3-H11 27°; N1-C2-C4-Cl5 66°; N1-C2-C6-C7 65°; C2-C6-C7-O8 -68°; hydrogen bond N1-H···O8 2.09 Å, 0.063

N[C@@](O)(CCl)c1ccccc1:

1: H12-N1-C2-O3 -65°; N1-C2-O3-H14 70°; N1-C2-C4-Cl5 -64°; N1-C2-C6-C7 -37°, 0.000
2: H12-N1-C2-O3 -45°; N1-C2-O3-H14 162°; N1-C2-C4-Cl5 -174°; N1-C2-C6-C7 128°, 0.070
3: H12-N1-C2-O3 -54°; N1-C2-O3-H14 -61°; N1-C2-C4-Cl5 -56°; N1-C2-C6-C7 153°, 0.094
4: H12-N1-C2-O3 82°; N1-C2-O3-H14 32°; N1-C2-C4-Cl5 63°; N1-C2-C6-C7 -32°, 0.117
5: H12-N1-C2-O3 72°; N1-C2-O3-H14 52°; N1-C2-C4-Cl5 -60°; N1-C2-C6-C7 138°, 0.153